**Calculated enthalpies of isomers (gas phase, 298.15 K, ±0.01 eV)**

**C5H8F3NS**

| isomer | enthalpy above the lowest of these (eV) |
| --- | --- |
| CN(/C=C\S)CC(F)(F)F | 0.113 |
| CN(/C=C/S)CC(F)(F)F | 0.000 |

**C9H16O2**

| isomer | enthalpy above the lowest of these (eV) |
| --- | --- |
| C=C(CO/C=C\C(C)C)OC | 0.023 |
| C=C(CO/C=C/C(C)C)OC | 0.000 |

**C13H15NO2**

| isomer | enthalpy above the lowest of these (eV) |
| --- | --- |
| COc1ccc(/C=N\C(=O)CC2CC2)cc1 | 0.111 |
| COc1ccc(/C=N/C(=O)CC2CC2)cc1 | 0.000 |

**C8H10O2S**

| isomer | enthalpy above the lowest of these (eV) |
| --- | --- |
| COC(=O)[C@@H]1C=C[C@@H](S)C=C1 | 0.002 |
| COC(=O)[C@@H]1C=C[C@H](S)C=C1 | 0.000 |

**C12H15F2NO**

| isomer | enthalpy above the lowest of these (eV) |
| --- | --- |
| CO/C(CCc1ccccc1)=N\CC(F)F | 0.200 |
| CO/C(CCc1ccccc1)=N/CC(F)F | 0.000 |

**C9H18N2O**

| isomer | enthalpy above the lowest of these (eV) |
| --- | --- |
| CN(C)C/C=C\C(=O)CN(C)C | 0.049 |
| CN(C)C/C=C/C(=O)CN(C)C | 0.000 |

**C11H12O2**

| isomer | enthalpy above the lowest of these (eV) |
| --- | --- |
| C=C/C=C\O[C@H](C=C)c1ccco1 | 0.019 |
| C=C/C=C/O[C@H](C=C)c1ccco1 | 0.000 |

**C8H10O4**

| isomer | enthalpy above the lowest of these (eV) |
| --- | --- |
| C=C[C@H](O)/C=C\C(=O)C(=O)OC | 0.043 |
| C=C[C@H](O)/C=C/C(=O)C(=O)OC | 0.000 |